Calculated tautomers (gas phase, 298.15 K, from a machine-learned potential, ±0.6 kcal/mol)

tautomer A: tautomer B, ΔH (A to B) (kcal/mol), ΔG (A to B) (kcal/mol)
- COC(=O)COC(=O)CC(=O)OC: COC(O)=COC(=O)C=C(O)OC, 36.4, 36.8
- COC(=O)COC(=O)CC(=O)OC: COC(=O)C=C(O)OCC(=O)OC, 11.1, 12.1
- COC(=O)COC(=O)CC(=O)OC: COC(=O)COC(=O)C=C(O)OC, 9.9, 11.2
- COC(=O)COC(=O)CC(=O)OC: COC(=O)CC(=O)OC=C(O)OC, 28.2, 27.7
- COC(=O)COC(=O)CC(=O)OO: COC(=O)COC(O)=CC(=O)OO, 11.1, 11.1
- COC(=O)COC(=O)CC(=O)OO: COC(O)=COC(O)=CC(=O)OO, 37.4, 36.9
- COC(=O)COC(=O)CC(=O)OO: COC(=O)COC(=O)C=C(O)OO, 14.0, 13.3
- COC(=O)COC(=O)CC(=O)OO: COC(O)=COC(=O)C=C(O)OO, 41.6, 40.6
- COC(=O)COC(=O)CC(C)(C)C: COC(=O)COC(O)=CC(C)(C)C, 28.9, 28.5
- COC(=O)COC(=O)CC(C)(C)C: COC(O)=COC(=O)CC(C)(C)C, 27.6, 27.5
- COC(=O)COC(=O)CC(C)(C)C: COC(O)=COC(O)=CC(C)(C)C, 55.2, 55.2
- COC(=O)COC(=O)CC(F)(F)F: COC(O)=COC(O)=CC(F)(F)F, 51.8, 51.6
- COC(=O)COC(=O)CC(F)(F)F: COC(O)=COC(=O)CC(F)(F)F, 27.0, 26.9
- COC(=O)COC(=O)CC(F)(F)F: COC(=O)COC(O)=CC(F)(F)F, 23.6, 23.8
- COC(=O)COC(=O)CCN: COC(O)=COC(=O)CCN, 28.5, 27.9
- COC(=O)COC(=O)CCN: COC(O)=COC(O)=CCN, 49.6, 49.8
- COC(=O)COC(=O)CCN: COC(=O)COC(O)=CCN, 23.0, 23.3
- COC(=O)COC(=O)CF: COC(O)=COC(=O)CF, 28.5, 28.1
- COC(=O)COC(=O)CF: COC(O)=COC(O)=CF, 56.0, 56.2
- COC(=O)COC(=O)CF: COC(=O)COC(O)=CF, 28.6, 28.6
- COC(=O)COC(=O)CN(C)C: COC(=O)COC(O)=CN(C)C, 22.4, 22.2
- COC(=O)COC(=O)CN(C)C: COC(O)=COC(O)=CN(C)C, 47.8, 47.3
- COC(=O)COC(=O)CN(C)C: COC(O)=COC(=O)CN(C)C, 28.3, 27.8
- COC(=O)COC(=O)CNC(C)=O: COC(=O)COC(=O)CN=C(C)O, 14.0, 15.0
- COC(=O)COC(=O)CNC(C)=O: COC(=O)COC(O)=CN=C(C)O, 33.7, 34.3
- COC(=O)COC(=O)CNC(C)=O: C=C(O)NC=C(O)OC=C(O)OC, 77.3, 78.3
- COC(=O)COC(=O)CNC(C)=O: COC(=O)COC(O)=CNC(C)=O, 21.9, 23.4
- COC(=O)COC(=O)CO: COC(=O)COC(O)C=O, 17.7, 17.8
- COC(=O)COC(=O)CO: COC(=O)COC(O)=CO, 28.5, 28.5
- COC(=O)COC(=O)CO: COC(O)=COC(O)C=O, 45.5, 45.7
- COC(=O)COC(=O)CO: COC(O)=COC(=O)CO, 27.9, 27.5
- COC(=O)COC(=O)COC(C)=O: C=C(O)OCC(=O)OC=C(O)OC, 55.2, 55.9
- COC(=O)COC(=O)COC(C)=O: COC(O)=COC(O)=COC(C)=O, 55.2, 55.4
- COC(=O)COC(=O)COC(C)=O: COC(O)=COC(=O)COC(C)=O, 28.3, 28.1
- COC(=O)COC(=O)COC(C)=O: C=C(O)OC=C(O)OCC(=O)OC, 53.1, 53.6
- COC(=O)COC(=O)COO: COC(O)=COC(=O)COO, 27.9, 27.4
- COC(=O)COC(=O)COO: COC(=O)COC(O)=COO, 29.9, 28.8
- COC(=O)COC(=O)COO: COC(O)=COC(O)=COO, 53.3, 51.7
- COC(=O)COC(=O)COP(=O)(O)O: COC(O)=COC(O)=COP(=O)(O)O, 55.4, 54.6
- COC(=O)COC(=O)COP(=O)(O)O: COC(O)=COC(=O)COP(=O)(O)O, 31.0, 30.9
- COC(=O)COC(=O)COP(=O)(O)O: COC(=O)COC(O)=COP(=O)(O)O, 29.2, 29.4